Computed bond lengths and angles (gas phase, atoms numbered as in the SMILES, hydrogens last)

**c1ccc2c(c1)CC[C@H]2/N=N/[C@H]1CCCCNC1**

| bond | length (Å) |
| --- | --- |
| C1:C2 | 1.394 |
| C2:C3 | 1.392 |
| C3:C4 | 1.387 |
| C4:C5 | 1.392 |
| C5:C6 | 1.389 |
| C5-C7 | 1.506 |
| C7-C8 | 1.538 |
| C8-C9 | 1.536 |
| C9-N10 | 1.466 |
| N10=N11 | 1.240 |
| N11-C12 | 1.468 |
| C12-C13 | 1.524 |
| C13-C14 | 1.528 |
| C14-C15 | 1.525 |
| C15-C16 | 1.527 |
| C16-N17 | 1.458 |
| N17-C18 | 1.450 |
| C6:C1 | 1.393 |
| C18-C12 | 1.541 |
| C9-C4 | 1.509 |
| C1-H19 | 1.081 |
| C2-H20 | 1.081 |
| C3-H21 | 1.082 |
| C6-H22 | 1.082 |
| C7-H23 | 1.089 |
| C7-H24 | 1.093 |
| C8-H25 | 1.088 |
| C8-H26 | 1.091 |
| C9-H27 | 1.094 |
| C12-H28 | 1.094 |
| C13-H29 | 1.092 |
| C13-H30 | 1.093 |
| C14-H31 | 1.091 |
| C14-H32 | 1.094 |
| C15-H33 | 1.093 |
| C15-H34 | 1.095 |
| C16-H35 | 1.092 |
| C16-H36 | 1.093 |
| N17-H37 | 1.010 |
| C18-H38 | 1.092 |
| C18-H39 | 1.091 |

| angle | value (degrees) |
| --- | --- |
| C2-C1-C6 | 120.7 |
| C1-C2-C3 | 120.4 |
| C2-C3-C4 | 118.6 |
| C3-C4-C5 | 121.2 |
| C3-C4-C9 | 128.3 |
| C5-C4-C9 | 110.5 |
| C4-C5-C6 | 120.1 |
| C4-C5-C7 | 110.4 |
| C6-C5-C7 | 129.4 |
| C5-C6-C1 | 118.9 |
| C5-C7-C8 | 102.8 |
| C7-C8-C9 | 105.4 |
| C8-C9-N10 | 110.8 |
| C8-C9-C4 | 102.7 |

**c1ccc2c(c1)CC[C@H]2/N=N/[C@@H]1CCCCNC1**

| bond | length (Å) |
| --- | --- |
| C1:C2 | 1.394 |
| C2:C3 | 1.393 |
| C3:C4 | 1.388 |
| C4:C5 | 1.392 |
| C5:C6 | 1.389 |
| C5-C7 | 1.506 |
| C7-C8 | 1.538 |
| C8-C9 | 1.536 |
| C9-N10 | 1.466 |
| N10=N11 | 1.240 |
| N11-C12 | 1.468 |
| C12-C13 | 1.522 |
| C13-C14 | 1.527 |
| C14-C15 | 1.527 |
| C15-C16 | 1.533 |
| C16-N17 | 1.457 |
| N17-C18 | 1.452 |
| C6:C1 | 1.393 |
| C18-C12 | 1.534 |
| C9-C4 | 1.509 |
| C1-H19 | 1.081 |
| C2-H20 | 1.081 |
| C3-H21 | 1.082 |
| C6-H22 | 1.082 |
| C7-H23 | 1.089 |
| C7-H24 | 1.093 |
| C8-H25 | 1.088 |
| C8-H26 | 1.091 |
| C9-H27 | 1.094 |
| C12-H28 | 1.096 |
| C13-H29 | 1.092 |
| C13-H30 | 1.093 |
| C14-H31 | 1.091 |
| C14-H32 | 1.094 |
| C15-H33 | 1.092 |
| C15-H34 | 1.093 |
| C16-H35 | 1.091 |
| C16-H36 | 1.093 |
| N17-H37 | 1.009 |
| C18-H38 | 1.091 |
| C18-H39 | 1.092 |

| angle | value (degrees) |
| --- | --- |
| C2-C1-C6 | 120.7 |
| C1-C2-C3 | 120.4 |
| C2-C3-C4 | 118.6 |
| C3-C4-C5 | 121.2 |
| C3-C4-C9 | 128.3 |
| C5-C4-C9 | 110.5 |
| C4-C5-C6 | 120.2 |
| C4-C5-C7 | 110.4 |
| C6-C5-C7 | 129.4 |
| C5-C6-C1 | 118.9 |
| C5-C7-C8 | 102.7 |
| C7-C8-C9 | 105.4 |
| C8-C9-N10 | 110.8 |
| C8-C9-C4 | 102.7 |

**c1ccc2c(c1)CCC[C@H](CN[C@H]1CC[C@@H]3CCOC[C@H]3N1)CC2**

| bond | length (Å) |
| --- | --- |
| C1:C2 | 1.390 |
| C2:C3 | 1.389 |
| C3:C4 | 1.397 |
| C4:C5 | 1.403 |
| C5:C6 | 1.396 |
| C5-C7 | 1.503 |
| C7-C8 | 1.533 |
| C8-C9 | 1.525 |
| C9-C10 | 1.539 |
| C10-C11 | 1.535 |
| C11-N12 | 1.460 |
| N12-C13 | 1.446 |
| C13-C14 | 1.524 |
| C14-C15 | 1.525 |
| C15-C16 | 1.524 |
| C16-C17 | 1.532 |
| C17-C18 | 1.532 |
| C18-O19 | 1.416 |
| O19-C20 | 1.418 |
| C20-C21 | 1.533 |
| C21-N22 | 1.457 |
| C10-C23 | 1.528 |
| C23-C24 | 1.535 |
| C6:C1 | 1.389 |
| N22-C13 | 1.457 |
| C24-C4 | 1.509 |
| C21-C16 | 1.527 |
| C1-H25 | 1.081 |
| C2-H26 | 1.081 |
| C3-H27 | 1.083 |
| C6-H28 | 1.083 |
| C7-H29 | 1.091 |
| C7-H30 | 1.090 |
| C8-H31 | 1.093 |
| C8-H32 | 1.093 |
| C9-H33 | 1.092 |
| C9-H34 | 1.093 |
| C10-H35 | 1.095 |
| C11-H36 | 1.090 |
| C11-H37 | 1.093 |
| N12-H38 | 1.010 |
| C13-H39 | 1.103 |
| C14-H40 | 1.093 |
| C14-H41 | 1.093 |
| C15-H42 | 1.095 |
| C15-H43 | 1.092 |
| C16-H44 | 1.095 |
| C17-H45 | 1.093 |
| C17-H46 | 1.090 |
| C18-H47 | 1.097 |
| C18-H48 | 1.087 |
| C20-H49 | 1.095 |
| C20-H50 | 1.090 |
| C21-H51 | 1.097 |
| N22-H52 | 1.017 |
| C23-H53 | 1.094 |
| C23-H54 | 1.095 |
| C24-H55 | 1.092 |
| C24-H56 | 1.091 |

| angle | value (degrees) |
| --- | --- |
| C2-C1-C6 | 119.4 |
| C1-C2-C3 | 119.5 |
| C2-C3-C4 | 121.7 |
| C3-C4-C5 | 118.7 |
| C3-C4-C24 | 118.6 |
| C5-C4-C24 | 122.7 |
| C4-C5-C6 | 119.2 |
| C4-C5-C7 | 121.7 |
| C6-C5-C7 | 119.0 |
| C5-C6-C1 | 121.5 |
| C5-C7-C8 | 111.6 |
| C7-C8-C9 | 114.0 |
| C8-C9-C10 | 114.4 |
| C9-C10-C11 | 108.4 |

**c1ccc2c(c1)CCC[C@H](CN[C@H]1CC[C@@H]3CCOC[C@@H]3N1)CC2**

| bond | length (Å) |
| --- | --- |
| C1:C2 | 1.388 |
| C2:C3 | 1.390 |
| C3:C4 | 1.397 |
| C4:C5 | 1.405 |
| C5:C6 | 1.395 |
| C5-C7 | 1.503 |
| C7-C8 | 1.548 |
| C8-C9 | 1.531 |
| C9-C10 | 1.534 |
| C10-C11 | 1.533 |
| C11-N12 | 1.460 |
| N12-C13 | 1.446 |
| C13-C14 | 1.518 |
| C14-C15 | 1.523 |
| C15-C16 | 1.527 |
| C16-C17 | 1.530 |
| C17-C18 | 1.520 |
| C18-O19 | 1.418 |
| O19-C20 | 1.415 |
| C20-C21 | 1.529 |
| C21-N22 | 1.461 |
| C10-C23 | 1.525 |
| C23-C24 | 1.533 |
| C6:C1 | 1.389 |
| N22-C13 | 1.468 |
| C24-C4 | 1.518 |
| C21-C16 | 1.530 |
| C1-H25 | 1.081 |
| C2-H26 | 1.081 |
| C3-H27 | 1.083 |
| C6-H28 | 1.083 |
| C7-H29 | 1.091 |
| C7-H30 | 1.087 |
| C8-H31 | 1.092 |
| C8-H32 | 1.093 |
| C9-H33 | 1.094 |
| C9-H34 | 1.090 |
| C10-H35 | 1.097 |
| C11-H36 | 1.099 |
| C11-H37 | 1.093 |
| N12-H38 | 1.012 |
| C13-H39 | 1.100 |
| C14-H40 | 1.090 |
| C14-H41 | 1.094 |
| C15-H42 | 1.093 |
| C15-H43 | 1.092 |
| C16-H44 | 1.093 |
| C17-H45 | 1.092 |
| C17-H46 | 1.093 |
| C18-H47 | 1.088 |
| C18-H48 | 1.097 |
| C20-H49 | 1.090 |
| C20-H50 | 1.097 |
| C21-H51 | 1.093 |
| N22-H52 | 1.013 |
| C23-H53 | 1.091 |
| C23-H54 | 1.090 |
| C24-H55 | 1.095 |
| C24-H56 | 1.092 |

| angle | value (degrees) |
| --- | --- |
| C2-C1-C6 | 119.2 |
| C1-C2-C3 | 119.4 |
| C2-C3-C4 | 122.1 |
| C3-C4-C5 | 118.3 |
| C3-C4-C24 | 117.2 |
| C5-C4-C24 | 124.4 |
| C4-C5-C6 | 119.2 |
| C4-C5-C7 | 121.8 |
| C6-C5-C7 | 118.8 |
| C5-C6-C1 | 121.8 |
| C5-C7-C8 | 112.3 |
| C7-C8-C9 | 115.9 |
| C8-C9-C10 | 116.7 |
| C9-C10-C11 | 110.2 |

**c1ccc2c(c1)CCC[C@H](CN[C@@H]1CC[C@H]3CCOC[C@H]3N1)CC2**

| bond | length (Å) |
| --- | --- |
| C1:C2 | 1.388 |
| C2:C3 | 1.390 |
| C3:C4 | 1.396 |
| C4:C5 | 1.404 |
| C5:C6 | 1.394 |
| C5-C7 | 1.502 |
| C7-C8 | 1.549 |
| C8-C9 | 1.529 |
| C9-C10 | 1.534 |
| C10-C11 | 1.534 |
| C11-N12 | 1.458 |
| N12-C13 | 1.450 |
| C13-C14 | 1.523 |
| C14-C15 | 1.525 |
| C15-C16 | 1.528 |
| C16-C17 | 1.530 |
| C17-C18 | 1.519 |
| C18-O19 | 1.416 |
| O19-C20 | 1.415 |
| C20-C21 | 1.525 |
| C21-N22 | 1.462 |
| C10-C23 | 1.529 |
| C23-C24 | 1.537 |
| C6:C1 | 1.390 |
| N22-C13 | 1.459 |
| C24-C4 | 1.516 |
| C21-C16 | 1.537 |
| C1-H25 | 1.081 |
| C2-H26 | 1.081 |
| C3-H27 | 1.083 |
| C6-H28 | 1.083 |
| C7-H29 | 1.088 |
| C7-H30 | 1.091 |
| C8-H31 | 1.092 |
| C8-H32 | 1.093 |
| C9-H33 | 1.092 |
| C9-H34 | 1.093 |
| C10-H35 | 1.096 |
| C11-H36 | 1.092 |
| C11-H37 | 1.092 |
| N12-H38 | 1.013 |
| C13-H39 | 1.100 |
| C14-H40 | 1.094 |
| C14-H41 | 1.092 |
| C15-H42 | 1.092 |
| C15-H43 | 1.094 |
| C16-H44 | 1.095 |
| C17-H45 | 1.093 |
| C17-H46 | 1.092 |
| C18-H47 | 1.097 |
| C18-H48 | 1.088 |
| C20-H49 | 1.097 |
| C20-H50 | 1.087 |
| C21-H51 | 1.093 |
| N22-H52 | 1.014 |
| C23-H53 | 1.088 |
| C23-H54 | 1.094 |
| C24-H55 | 1.095 |
| C24-H56 | 1.092 |

| angle | value (degrees) |
| --- | --- |
| C2-C1-C6 | 119.3 |
| C1-C2-C3 | 119.5 |
| C2-C3-C4 | 121.9 |
| C3-C4-C5 | 118.5 |
| C3-C4-C24 | 117.7 |
| C5-C4-C24 | 123.8 |
| C4-C5-C6 | 119.3 |
| C4-C5-C7 | 121.4 |
| C6-C5-C7 | 119.1 |
| C5-C6-C1 | 121.7 |
| C5-C7-C8 | 112.0 |
| C7-C8-C9 | 115.9 |
| C8-C9-C10 | 116.9 |
| C9-C10-C11 | 108.6 |

**c1ccc2c(c1)CCC[C@H](COC1CCCNCCC1)C2**

| bond | length (Å) |
| --- | --- |
| C1:C2 | 1.388 |
| C2:C3 | 1.391 |
| C3:C4 | 1.394 |
| C4:C5 | 1.403 |
| C5:C6 | 1.394 |
| C5-C7 | 1.505 |
| C7-C8 | 1.532 |
| C8-C9 | 1.525 |
| C9-C10 | 1.527 |
| C10-C11 | 1.519 |
| C11-O12 | 1.410 |
| O12-C13 | 1.426 |
| C13-C14 | 1.527 |
| C14-C15 | 1.533 |
| C15-C16 | 1.530 |
| C16-N17 | 1.453 |
| N17-C18 | 1.453 |
| C18-C19 | 1.530 |
| C19-C20 | 1.533 |
| C10-C21 | 1.534 |
| C6:C1 | 1.391 |
| C20-C13 | 1.523 |
| C21-C4 | 1.504 |
| C1-H22 | 1.081 |
| C2-H23 | 1.081 |
| C3-H24 | 1.082 |
| C6-H25 | 1.083 |
| C7-H26 | 1.095 |
| C7-H27 | 1.091 |
| C8-H28 | 1.093 |
| C8-H29 | 1.092 |
| C9-H30 | 1.096 |
| C9-H31 | 1.094 |
| C10-H32 | 1.094 |
| C11-H33 | 1.096 |
| C11-H34 | 1.100 |
| C13-H35 | 1.101 |
| C14-H36 | 1.091 |
| C14-H37 | 1.091 |
| C15-H38 | 1.091 |
| C15-H39 | 1.091 |
| C16-H40 | 1.100 |
| C16-H41 | 1.091 |
| N17-H42 | 1.009 |
| C18-H43 | 1.091 |
| C18-H44 | 1.101 |
| C19-H45 | 1.091 |
| C19-H46 | 1.091 |
| C20-H47 | 1.091 |
| C20-H48 | 1.091 |
| C21-H49 | 1.089 |
| C21-H50 | 1.096 |

| angle | value (degrees) |
| --- | --- |
| C2-C1-C6 | 119.5 |
| C1-C2-C3 | 119.5 |
| C2-C3-C4 | 121.4 |
| C3-C4-C5 | 119.1 |
| C3-C4-C21 | 119.6 |
| C5-C4-C21 | 121.3 |
| C4-C5-C6 | 119.1 |
| C4-C5-C7 | 121.0 |
| C6-C5-C7 | 119.8 |
| C5-C6-C1 | 121.4 |
| C5-C7-C8 | 113.9 |
| C7-C8-C9 | 114.7 |
| C8-C9-C10 | 116.0 |
| C9-C10-C11 | 108.6 |